**Calculated acidities (isolated molecules, 298.15 K, from a machine-learned potential, ±0.4 kcal/mol)**

O=C(CCCl)OO

ion formed	atom	deprotonation enthalpy (kcal/mol)
O=C(CCCl)O[O-]	O	347.3

O=C(CCF)OO

ion formed	atom	deprotonation enthalpy (kcal/mol)
O=C([CH-]CF)OO	C	348.1
O=C(CCF)O[O-]	O	349.0

O=C(CCc1ccccc1)OO

ion formed	atom	deprotonation enthalpy (kcal/mol)
O=C(CCc1ccccc1)O[O-]	O	351.1
O=C([CH-]Cc1ccccc1)OO	C	355.2

O=C(CF)OO

ion formed	atom	deprotonation enthalpy (kcal/mol)
O=C(CF)O[O-]	O	344.5
O=C([CH-]F)OO	C	356.7